Relaxed molecules: computed positions (Å); atoms in no particular order

atom	x (Å)	y (Å)	z (Å)
H1	-0.335	-5.542	-0.496
C2	0.032	-2.372	-0.239
C3	-0.247	0.133	0.173
C4	0.589	2.481	0.909
C5	0.633	1.037	0.671
C6	-0.865	-4.754	-1.026
O7	1.797	0.424	0.960
C8	-0.386	-3.445	-0.600
N9	1.701	-0.928	0.653
H10	1.132	2.806	1.783
H11	-0.939	4.056	1.186
H12	-1.459	2.699	0.093
C13	0.483	-1.089	0.179
H14	1.165	4.333	-0.181
H15	-1.929	-4.858	-0.824
C16	-0.644	3.252	0.531
H17	0.631	2.957	-1.256
H18	-1.262	0.286	-0.142
C19	0.603	3.416	-0.280
H20	-0.704	-4.891	-2.094

SMILES: CC#Cc1cc(C2CC2)on1

atom	x (Å)	y (Å)	z (Å)
H1	-1.639	-0.414	-0.316
C2	-0.351	-2.192	1.515
C3	0.214	0.412	-0.795
H4	0.052	3.619	-2.125
C5	-0.055	-1.929	0.035
O6	-1.589	1.930	-1.118
H7	-2.003	-0.996	2.097
H8	-1.870	-2.538	2.961
H9	-0.626	-2.687	-0.524
O10	1.308	-2.076	-0.212
O11	0.568	-2.499	2.241
C12	-0.394	1.712	-1.167
O13	1.819	2.425	-2.073
C14	-0.568	-0.581	-0.368
H15	1.280	0.277	-0.899
C16	1.746	3.076	-0.814
H17	2.130	4.087	-0.791
C18	0.531	2.808	-1.594
H19	1.975	2.451	0.041
H20	1.695	-2.350	0.632
H21	-2.464	-2.480	1.277
C22	-1.765	-2.055	1.995

SMILES: CC(=O)[C@H](O)/C=C/C(=O)[C@H]1CO1

atom	x (Å)	y (Å)	z (Å)
H1	1.647	-0.938	1.852
H2	-2.631	0.124	0.099
C3	-0.571	-0.175	0.480
C4	0.809	-0.078	0.069
C5	1.785	-0.505	0.871
C6	-1.620	0.222	-0.264
H7	1.053	0.340	-0.898
F8	3.066	-0.428	0.514
N9	-1.312	1.247	-2.618
H10	-0.774	-0.597	1.456
C11	-1.453	0.789	-1.563

SMILES: N#C/C=C\C=C\F